Electron affinities of radicals (computed, gas phase, 298.15 K, ±0.019 eV)

radical: anion, electron affinity (eV)
- [O]CCC(Cl)Cc1cccs1: [O-]CCC(Cl)Cc1cccs1, 2.383
- [O]CCC(Cl)Cl: [O-]CCC(Cl)Cl, 2.389
- OCC([S])Cl: OCC([S-])Cl, 3.037
- [C]#CCC(C)F: [C-]#CCC(C)F, 3.139
- [C]#CC(F)COC: [C-]#CC(F)COC, 3.425
- [C]#CC(F)Cc1ccc(OC)cc1: [C-]#CC(F)Cc1ccc(OC)cc1, 3.438
- [C]#CC(F)Cc1ccc(Cl)cc1: [C-]#CC(F)Cc1ccc(Cl)cc1, 3.585